## Bonds broken and formed, calculated (isolated molecules, 298.15 K, bond dissociation enthalpies in kcal/mol, from a machine-learned potential, ±0.5 kcal/mol)

CC(=O)Nc1ncsn1 + N (ammonia) → CC(N)=O (acetamide) + Nc1ncsn1: ΔH -1.6 kcal/mol
  broken: C-N in CC(=O)Nc1ncsn1 87.7, N-H in N (ammonia) 107.2
  formed: C-N in CC(N)=O (acetamide) 98.0, N-H in Nc1ncsn1 98.5

CC(=O)Sc1nnns1 + S (hydrogen sulfide) → CC(=O)S + Sc1nnns1: ΔH 3.6 kcal/mol
  broken: C-S in CC(=O)Sc1nnns1 73.0, S-H in S (hydrogen sulfide) 90.9
  formed: C-S in CC(=O)S 74.1, S-H in Sc1nnns1 86.2

CC(=O)c1c[nH]nn1 + Cl (hydrogen chloride) → CCl (chloromethane) + O=Cc1c[nH]nn1: ΔH 15.4 kcal/mol
  broken: C-C in CC(=O)c1c[nH]nn1 88.8, Cl-H in Cl (hydrogen chloride) 103.0
  formed: C-Cl in CCl (chloromethane) 83.6, C-H in O=Cc1c[nH]nn1 92.8

CC(=O)c1ccnnc1 + CCl (chloromethane) → CC(C)=O (acetone) + Clc1ccnnc1: ΔH -0.3 kcal/mol
  broken: C-C in CC(=O)c1ccnnc1 94.7, C-Cl in CCl (chloromethane) 83.6
  formed: C-C in CC(C)=O (acetone) 84.2, C-Cl in Clc1ccnnc1 94.4

CC(=O)c1cncnn1 + O (water) → CC(=O)c1nncnc1O + [H][H] (hydrogen): ΔH 2.2 kcal/mol
  broken: C-H in CC(=O)c1cncnn1 107.5, O-H in O (water) 118.6
  formed: C-O in CC(=O)c1nncnc1O 119.8, H-H in [H][H] (hydrogen) 104.1